Bond strengths, computed (gas phase, 298.15 K, machine-learned potential, ±0.02 eV):

O=C(CO)NCC1CC1

bond	radicals formed	bond dissociation enthalpy (eV)
C-H	O=C([CH]O)NCC1CC1 + hydrogen atom ([H])	3.686
C-C	O=[C]NCC1CC1 + [CH2]O	3.727
C-O	[CH2]C(=O)NCC1CC1 + hydroxyl radical ([OH])	4.004
C-C	[CH2]NC(=O)CO + [CH]1CC1	4.036
C-H	O=C(CO)N[CH]C1CC1 + hydrogen atom ([H])	4.040
C-N	[NH]C(=O)CO + [CH2]C1CC1	4.104
C-N	O=[C]CO + [NH]CC1CC1	4.303
O-H	[O]CC(=O)NCC1CC1 + hydrogen atom ([H])	4.570
C-H	O=C(CO)NC[C]1CC1 + hydrogen atom ([H])	4.630
N-H	O=C(CO)[N]CC1CC1 + hydrogen atom ([H])	4.690
C-H	O=C(CO)NCC1[CH]C1 + hydrogen atom ([H])	4.725

CB(C)CS

bond	radicals formed	bond dissociation enthalpy (eV)
C-S	[CH2]B(C)C + sulfanyl radical ([SH])	3.031
C-H	CB(C)[CH]S + hydrogen atom ([H])	3.591
S-H	CB(C)C[S] + hydrogen atom ([H])	3.748
C-H	[CH2]B(C)CS + hydrogen atom ([H])	4.180
C-B	C[B]C + [CH2]S	4.236
C-B	methyl radical ([CH3]) + C[B]CS	4.547

O=C(CCc1ccccc1)OCCl

bond	radicals formed	bond dissociation enthalpy (eV)
C-C	[CH2]C(=O)OCCl + benzyl radical ([CH2]c1ccccc1)	3.229
C-Cl	[CH2]OC(=O)CCc1ccccc1 + chlorine atom ([Cl])	3.588
C-O	[O]C(=O)CCc1ccccc1 + [CH2]Cl	3.758
C-H	O=C(C[CH]c1ccccc1)OCCl + hydrogen atom ([H])	3.938
C-H	O=C([CH]Cc1ccccc1)OCCl + hydrogen atom ([H])	4.081
C-C	O=[C]OCCl + [CH2]Cc1ccccc1	4.148
C-O	O=[C]CCc1ccccc1 + [O]CCl	4.198
C-H	O=C(CCc1ccccc1)O[CH]Cl + hydrogen atom ([H])	4.281
C-C	[CH2]CC(=O)OCCl + phenyl radical ([c]1ccccc1)	4.476
C-H	O=C(CCc1[c]cccc1)OCCl + hydrogen atom ([H])	4.870
C-H	O=C(CCc1c[c]ccc1)OCCl + hydrogen atom ([H])	4.881
C-H	O=C(CCc1cc[c]cc1)OCCl + hydrogen atom ([H])	4.896